## Reaction enthalpies from bond strengths, calculated (gas phase, 298.15 K, bond dissociation enthalpies in kJ/mol, ±3 kJ/mol)

CCc1ccc2ccc(C(C)(C)C)cc2n1 + N -> CN + CCc1ccc2ccc(C(C)C)cc2n1; broken C-C in CCc1ccc2ccc(C(C)(C)C)cc2n1 315.7, N-H in N 448.6; formed C-N in CN 352.4, C-H in CCc1ccc2ccc(C(C)C)cc2n1 360.6; ΔH 764.3 - 713.0 = 51.3 kJ/mol

CCc1ccc2ccc(C(C)=O)nc2c1 + CCl -> CC(=O)c1ccc2ccc(C)cc2n1 + CCCl; broken C-C in CCc1ccc2ccc(C(C)=O)nc2c1 430.6, C-Cl in CCl 349.7; formed C-C in CC(=O)c1ccc2ccc(C)cc2n1 435.2, C-Cl in CCCl 354.2; ΔH 780.3 - 789.4 = -9.1 kJ/mol

CCc1ccc2ccc(C(F)(F)F)cc2n1 + O -> OCc1ccc2ccc(C(F)(F)F)cc2n1 + C; broken C-C in CCc1ccc2ccc(C(F)(F)F)cc2n1 329.5, O-H in O 496.4; formed C-O in OCc1ccc2ccc(C(F)(F)F)cc2n1 354.1, C-H in C 438.0; ΔH 825.9 - 792.1 = 33.8 kJ/mol

CCc1ccc2ccc(C(N)=O)nc2c1 + OO -> NC(=O)c1ccc2ccc(CO)cc2n1 + CO; broken C-C in CCc1ccc2ccc(C(N)=O)nc2c1 322.6, O-O in OO 209.5; formed C-O in NC(=O)c1ccc2ccc(CO)cc2n1 338.1, C-O in CO 384.1; ΔH 532.1 - 722.2 = -190.1 kJ/mol